## Geometry (computed, isolated molecules, Å, at the energy minimum)

### SC=C=Cc1ccc(Cl)cc1, C9H7ClS

Rotational constants (GHz): 2.535, 0.286, 0.264

18
SC=C=Cc1ccc(Cl)cc1 C9H7ClS
H -2.6831 0.6796 -2.5555
H 1.1188 -1.1724 0.0088
C 2.2608 0.4415 2.4732
H 3.2931 0.6834 2.2537
C 0.2877 1.2421 0.9489
C -1.3056 -0.9441 -2.3325
C 1.2887 0.8580 1.7091
H 0.7457 -0.6224 3.8797
C -0.2464 0.4735 -0.1844
H -1.7424 1.9417 -0.6426
H 0.1744 -2.4336 -1.9035
C 0.2872 -0.7659 -0.5513
S 2.0792 -0.5383 3.9324
C -1.3190 0.9842 -0.9157
H -0.1905 2.1937 1.1583
Cl -1.9589 -1.8276 -3.6694
C -0.2362 -1.4762 -1.6192
C -1.8535 0.2827 -1.9899

### [SiH3]C=C=CBr, C3H5BrSi

Rotational constants (GHz): 8.993, 0.759, 0.729

10
[SiH3]C=C=CBr C3H5BrSi
Br 1.5837 0.6756 -2.9876
H -1.3727 -0.0657 2.5174
H -2.7447 0.0193 0.5585
Si -1.3828 0.2488 1.0760
C -0.1786 -0.8578 0.1839
H 2.7592 0.4232 -0.7554
H -0.2889 -1.9379 0.2143
C 1.7880 0.2017 -1.1661
C 0.8180 -0.3549 -0.4986
H -0.9812 1.6477 0.8575

### [SiH3]C=C=CCCl, C4H7ClSi

Rotational constants (GHz): 5.029, 0.829, 0.742

13
[SiH3]C=C=CCCl C4H7ClSi
H -2.5471 -1.9246 -0.7937
H 2.6251 2.5101 0.2929
C -1.5622 -1.7237 -0.3832
H -1.6330 -1.5723 0.6883
C -0.9087 -0.5642 -1.0557
H 1.9517 1.4493 2.3259
H -0.8415 -0.5764 -2.1361
Cl -0.6127 -3.2279 -0.6377
C 0.1075 1.4296 0.3005
C -0.4198 0.4482 -0.3839
Si 1.8825 1.3653 0.8543
H -0.5161 2.2868 0.5374
H 2.4743 0.0998 0.3911

### [SiH3]C=C=CCl, C3H5ClSi

Rotational constants (GHz): 10.381, 1.093, 1.044

10
[SiH3]C=C=CCl C3H5ClSi
C 1.3308 1.3788 -0.9822
H -2.1869 -1.8337 -0.0133
H 0.2122 -2.0825 -0.1709
H -0.8600 -1.7924 1.9773
C 0.3168 0.9296 -0.2939
H 1.2889 1.5767 -2.0410
Cl 2.8623 1.7186 -0.2432
Si -0.8874 -1.4217 0.5502
H -1.3926 1.1042 0.8395
C -0.6840 0.4225 0.3776

### [SiH3]C=C=Cc1ccc(Cl)cc1, C9H9ClSi

Rotational constants (GHz): 2.433, 0.291, 0.269

20
[SiH3]C=C=Cc1ccc(Cl)cc1 C9H9ClSi
H -0.4010 -4.8903 -1.7895
H -2.3760 -0.4686 0.2516
C -0.3540 2.6916 1.7757
C -1.0984 1.6291 1.2766
H 1.2119 0.2377 -0.7666
H -2.1203 1.4958 1.6062
H 2.5470 2.1240 0.1170
C -0.9731 -1.2559 -1.0368
Si 0.3161 -3.6940 -1.3077
H -0.6974 -1.9698 -2.9497
C -0.5507 0.7327 0.3581
C -1.3704 -0.3785 -0.1431
C 0.9549 2.8567 1.3499
C -0.5446 -2.1501 -1.8886
C 1.5256 1.9776 0.4357
H -0.7819 3.3835 2.4857
H 1.6896 -3.7339 -1.8476
Cl 1.8957 4.1740 1.9635
C 0.7719 0.9232 -0.0545
H 0.3551 -3.6843 0.1642

### [SiH3]C=C=Cc1ccccc1, C9H10Si

Rotational constants (GHz): 3.118, 0.487, 0.446

20
[SiH3]C=C=Cc1ccccc1 C9H10Si
H -1.1283 -2.1434 2.3116
C -1.9089 -2.7192 0.3951
H 0.7274 3.4181 0.8568
H -0.2997 1.0939 -2.1264
C 1.2269 2.5890 0.3625
C -1.4537 -1.1906 -1.4093
H -0.1199 -0.0513 1.4857
C 0.5087 1.7636 -0.3536
H -2.5553 -3.0156 -1.6294
H 3.4574 1.1624 -0.2411
C -1.2209 -1.8789 1.2676
C -0.1655 0.8925 -1.0697
H 3.4184 2.1636 1.9557
H -1.5435 -0.9218 -2.4537
H 3.7821 3.5391 0.0371
C -0.6526 -0.7019 0.8049
Si 3.0630 2.3501 0.5349
C -0.7618 -0.3433 -0.5425
H -2.3504 -3.6360 0.7583
C -2.0234 -2.3705 -0.9445